**Calculated effects of one substituent (isolated molecules, 298.15 K, ±0.6 kcal/mol)**

Bond dissociation enthalpy

substituent      molecule                         product                           bond dissociation enthalpy (kcal/mol)
tert-butyl       CC(C)(C)c1ccc(CF)cc1             CC(C)(C)c1[c]cc(CF)cc1 + [H]      111.3
methyl           Cc1ccc(CF)cc1                    Cc1[c]cc(CF)cc1 + [H]             112.6
methoxy          COc1ccc(CF)cc1                   COc1[c]cc(CF)cc1 + [H]            112.6
H                fluoromethylbenzene, FCc1ccccc1  FCc1c[c]ccc1 + [H]                112.7
trifluoromethyl  FCc1ccc(C(F)(F)F)cc1             FCc1c[c]c(C(F)(F)F)cc1 + [H]      114.2
nitro            O=[N+]([O-])c1ccc(CF)cc1         O=[N+]([O-])c1[c]cc(CF)cc1 + [H]  115.6

Hydrogenation of the C=N bond with [H][H]

substituent     molecule              product              reaction enthalpy (kcal/mol)
chloro          N=C(N)CCl             NC(N)CCl             -14.9
difluoromethyl  N=C(N)CC(F)F          NC(N)CC(F)F          -13.7
4-cyanophenyl   N#Cc1ccc(CC(=N)N)cc1  N#Cc1ccc(CC(N)N)cc1  -13.4
chloromethyl    N=C(N)CCCl            NC(N)CCCl            -13.4
hydroxy         N=C(N)CO              NC(N)CO              -12.9
ethyl           CCCC(=N)N             CCCC(N)N             -11.8
hydroxymethyl   N=C(N)CCO             NC(N)CCO             -11.7
cyclopropyl     N=C(N)CC1CC1          NC(N)CC1CC1          -11.7
methylsulfonyl  CS(=O)(=O)CC(=N)N     CS(=O)(=O)CC(N)N     -11.5
oxiranyl        N=C(N)CC1CO1          NC(N)CC1CO1          -11.5
isopropenyl     C=C(C)CC(=N)N         C=C(C)CC(N)N         -11.1
methylsulfinyl  CS(=O)CC(=N)N         CS(=O)CC(N)N         -10.6

Proton affinity

substituent     molecule                        product                             proton affinity (kcal/mol)
fluoro          N#Cc1ccc(C(=O)C(=O)F)cc1        N#Cc1ccc(C(=[OH+])C(=O)F)cc1        182.6
H               N#Cc1ccc(C(=O)C=O)cc1           N#Cc1ccc(C(=[OH+])C=O)cc1           189.8
carboxy         N#Cc1ccc(C(=O)C(=O)C(=O)O)cc1   N#Cc1ccc(C(=[OH+])C(=O)C(=O)O)cc1   192.4
acetoxy         CC(=O)OC(=O)C(=O)c1ccc(C#N)cc1  CC(=O)OC(=O)C(=[OH+])c1ccc(C#N)cc1  192.5
2-oxopropyl     CC(=O)CC(=O)C(=O)c1ccc(C#N)cc1  CC(=O)CC(=O)C(=[OH+])c1ccc(C#N)cc1  202.6
2-hydroxyethyl  N#Cc1ccc(C(=O)C(=O)CCO)cc1      N#Cc1ccc(C(=[OH+])C(=O)CCO)cc1      203.3